Enthalpies of isomers, calculated (gas phase, 298.15 K, machine-learned potential, ±0.3 kcal/mol):

C14H19NO

{"isomer": "CN(C)C/C=C/C(=O)CCc1ccccc1", "enthalpy_above_the_lowest_of_these_kcal_per_mol": 0.0}
{"isomer": "CN(C)C/C=C\\C(=O)CCc1ccccc1", "enthalpy_above_the_lowest_of_these_kcal_per_mol": 2.8}

C11H16N4O2S3

{"isomer": "C[C@H](c1cscn1)[C@@H](CCCc1ncns1)S(N)(=O)=O", "enthalpy_above_the_lowest_of_these_kcal_per_mol": 0.0}
{"isomer": "C[C@H](c1cscn1)[C@H](CCCc1ncns1)S(N)(=O)=O", "enthalpy_above_the_lowest_of_these_kcal_per_mol": 0.4}